## Bond dissociation enthalpies of NC(C(=O)NCC1CO1)c1ccc(Cl)cc1 (computed, gas phase, 298.15 K, from a machine-learned potential, ±3 kJ/mol)

bond,radicals formed,bond dissociation enthalpy (kJ/mol)
C-H,NC(C(=O)NCC1CO1)c1c[c]c(Cl)cc1 + [H],479
C-H,NC(C(=O)NCC1CO1)c1[c]cc(Cl)cc1 + [H],476
N-H,NC(C(=O)[N]CC1CO1)c1ccc(Cl)cc1 + [H],469
C-H,NC(C(=O)NCC1[CH]O1)c1ccc(Cl)cc1 + [H],439
C-H,NC(C(=O)NC[C]1CO1)c1ccc(Cl)cc1 + [H],432
N-H,[NH]C(C(=O)NCC1CO1)c1ccc(Cl)cc1 + [H],426
C-N,NC([C]=O)c1ccc(Cl)cc1 + [NH]CC1CO1,426
C-N,[NH]C(=O)C(N)c1ccc(Cl)cc1 + [CH2]C1CO1,411
C-Cl,NC(C(=O)NCC1CO1)c1cc[c]cc1 + [Cl],406
C-H,NC(C(=O)N[CH]C1CO1)c1ccc(Cl)cc1 + [H],384
C-C,[CH2]NC(=O)C(N)c1ccc(Cl)cc1 + [CH]1CO1,382
C-C,N[CH]C(=O)NCC1CO1 + Clc1cc[c]cc1,370
C-H,N[C](C(=O)NCC1CO1)c1ccc(Cl)cc1 + [H],324
C-N,[NH2] + O=C([CH]c1ccc(Cl)cc1)NCC1CO1,308
C-C,N[CH]c1ccc(Cl)cc1 + O=[C]NCC1CO1,299